Conformers (computed, isolated molecules, atoms numbered as in the SMILES, hydrogens last, from a machine-learned potential, ±0.1 kcal/mol)

c1ccc(O[C@H]2CCC[C@@H]3N[C@H]3C2)cc1:

conformer: shape, ΔE (kcal/mol)
1: C3-C4-O5-C6 -178°; C4-O5-C6-C7 159°, 0.00
2: C3-C4-O5-C6 -178°; C4-O5-C6-C7 78°, 0.41
3: C3-C4-O5-C6 -168°; C4-O5-C6-C7 69°, 0.56
4: C3-C4-O5-C6 175°; C4-O5-C6-C7 158°, 0.80

c1ccc(O[C@H]2CCC[C@@H]3N[C@@H]3C2)cc1:

1: C3-C4-O5-C6 3°; C4-O5-C6-C7 78°, 0.00
2: C3-C4-O5-C6 179°; C4-O5-C6-C7 158°, 0.01
3: C3-C4-O5-C6 177°; C4-O5-C6-C7 161°, 1.53
4: C3-C4-O5-C6 -180°; C4-O5-C6-C7 160°, 3.25
5: C3-C4-O5-C6 -176°; C4-O5-C6-C7 -67°, 4.48

O=CN(Cc1ccc(F)cc1)CC(F)(F)F:

1: O1-C2-N3-C4 3°; C2-N3-C4-C5 103°; N3-C4-C5-C6 110°; C2-N3-C12-C13 106°; N3-C12-C13-F14 -178°, 0.00
2: O1-C2-N3-C4 -2°; C2-N3-C4-C5 -108°; N3-C4-C5-C6 -113°; C2-N3-C12-C13 -104°; N3-C12-C13-F14 179°, 0.01
3: O1-C2-N3-C4 -177°; C2-N3-C4-C5 118°; N3-C4-C5-C6 -61°; C2-N3-C12-C13 107°; N3-C12-C13-F14 -176°, 0.08
4: O1-C2-N3-C4 -4°; C2-N3-C4-C5 95°; N3-C4-C5-C6 -54°; C2-N3-C12-C13 -99°; N3-C12-C13-F14 172°, 1.82